Computed electron affinities of radicals (gas phase, 298.15 K, from a machine-learned potential, ±0.4 kcal/mol):

radical	anion	electron affinity (kcal/mol)
C[N]CC1(F)CS1	C[N-]CC1(F)CS1	27.2
CCC([O])C[N+](=O)[O-]	CCC([O-])C[N+](=O)[O-]	63.6